Calculated geometry (gas phase, Å, at the energy minimum)

COc1sc(C)c(/C=N\O[Si](C)(C)C)c1Br, C10H16BrNO2SSi

Rotational constants (GHz): 0.526, 0.182, 0.149

32
C10H16BrNO2SSi
C -2.882 -0.636 0.142
C -3.144 -1.793 -0.522
O -4.168 -2.621 -0.258
N -0.122 1.709 0.598
H -0.038 -0.536 -3.211
H -2.057 2.071 0.425
H -4.396 -3.471 -2.137
O 0.852 0.717 0.426
H 0.208 0.856 -2.150
C -1.704 0.039 -0.320
H 3.497 -0.367 -0.467
H 2.872 2.593 -1.027
C -4.272 -3.765 -1.094
H 2.130 3.593 0.225
S -1.957 -2.067 -1.756
C 3.461 -0.171 0.605
C -1.291 1.328 0.240
H -5.151 -4.303 -0.756
Br -3.955 -0.021 1.549
H 3.119 -1.077 1.105
C 2.840 2.786 0.046
H -3.389 -4.398 -0.992
Si 2.343 1.262 0.984
C 0.084 -0.225 -2.175
H 1.961 0.704 3.355
C 2.246 1.602 2.806
C -1.104 -0.618 -1.360
H 3.208 1.943 3.192
H 4.478 0.034 0.940
H 1.505 2.374 3.011
H 3.829 3.129 0.355
H 0.996 -0.670 -1.778

COc1sc(/C=N\O)nc1Br, C5H5BrN2O2S

Rotational constants (GHz): 1.194, 0.420, 0.311

16
C5H5BrN2O2S
O 2.424 -0.201 0.453
H 2.277 1.850 0.723
C -2.548 -0.486 -0.954
S -0.208 0.507 0.300
C 2.557 0.952 1.275
H -3.506 1.936 0.478
H 3.603 1.002 1.553
N -0.436 -1.580 -1.191
Br 2.096 -2.779 -1.400
N -3.393 0.392 -0.557
C 1.196 -0.449 -0.014
H 1.938 0.859 2.168
H -2.953 -1.264 -1.585
C -1.129 -0.589 -0.679
O -2.777 1.354 0.251
C 0.861 -1.505 -0.822

COc1sc(N(C)C)nc1[C@@](N)(O)c1nccn1[Si](C)(C)C, C13H23N5O2SSi

Rotational constants (GHz): 0.316, 0.209, 0.175

45
C13H23N5O2SSi
N -1.168 -1.635 -0.660
O 2.165 2.323 -1.753
H -4.139 0.417 -2.176
C 0.122 -1.646 -1.114
C -1.824 1.236 0.086
H -0.043 -0.232 -3.370
H -3.258 -1.288 1.567
N 1.171 0.001 0.839
C 1.324 0.432 -0.459
C 1.905 1.648 -0.607
H -1.114 1.726 -0.575
C -0.267 -3.658 -0.518
H -2.685 1.895 0.218
C 1.829 1.839 3.883
H -1.352 1.093 1.058
C -3.701 -1.054 0.598
H -2.349 -3.259 0.133
H 3.588 2.687 -3.151
H 4.228 2.421 -1.511
N 1.690 0.676 3.034
H 0.963 -1.270 2.922
H 1.142 -0.610 4.562
C 1.653 0.872 1.680
H 0.935 2.473 3.877
C 3.494 2.093 -2.248
H -4.469 -0.295 0.759
C 0.841 -0.387 3.541
S 2.294 2.327 0.957
H -3.541 -1.172 -2.652
N 0.069 0.309 -2.520
Si -2.439 -0.374 -0.597
C -3.241 -0.198 -2.263
H 3.626 1.034 -2.466
H -4.203 -1.947 0.225
H 2.682 2.436 3.562
C -1.404 -2.950 -0.273
H 2.018 1.505 4.901
H 0.551 1.167 -2.765
O 2.061 -0.945 -2.267
H -2.570 0.273 -2.977
H -0.217 -0.103 3.533
C 0.896 -0.454 -1.615
H -0.081 -4.704 -0.350
N 0.689 -2.826 -1.048
H 2.133 -1.877 -2.003

COc1scc(C=O)c1S(C)(=O)=O, C7H8O4S2

Rotational constants (GHz): 0.718, 0.685, 0.381

21
C7H8O4S2
H -1.857 1.835 2.453
H 0.875 1.695 -2.986
C -2.184 1.893 1.415
O -1.140 1.469 0.543
O 1.781 -3.731 0.398
C -0.282 -2.118 1.350
H -0.555 1.571 -1.919
S -1.436 -0.929 1.762
S 1.409 0.701 -0.970
O 1.708 1.933 -0.310
C 0.652 -1.666 0.462
H -3.076 1.283 1.268
C 0.432 -0.291 0.102
O 2.473 -0.118 -1.473
H 2.484 -2.171 -0.670
C -0.671 0.233 0.732
C 1.737 -2.582 0.014
H 0.046 0.121 -2.798
H -0.318 -3.102 1.785
H -2.393 2.923 1.150
C 0.316 1.052 -2.309